## Isomers (computed, isolated molecules, 298.15 K)

### C6H7NO (±0.008 eV)

isomer	enthalpy above the lowest of these (eV)
CC(=O)/C=C/CC#N	0.000
CC(=O)/C=C\CC#N	0.064

### C8H12FNO2 (±0.01 eV)

isomer	enthalpy above the lowest of these (eV)
CC(=O)N[C@H]1C[C@H](F)CCC1=O	0.000
CC(=O)N[C@H]1C[C@@H](F)CCC1=O	0.033

### C5H11ClO2 (±0.016 eV)

isomer	enthalpy above the lowest of these (eV)
CCC[C@](O)(Cl)OC	0.000
OCC(CO)CCCl	0.237
COCC[C@H](O)CCl	0.465
COCC[C@H](Cl)CO	0.499
OCCCOCCCl	0.577

### C12H13NO (±0.03 eV)

isomer	enthalpy above the lowest of these (eV)
CCc1c[nH]c2cc(C(C)=O)ccc12	0.000
CC(=O)[C@H]1CCC=C1c1ccncc1	0.862
CC(=O)NCC=C=Cc1ccccc1	1.466
N#CC[C@H]1C=CCC[C@@H]1c1ccco1	1.475
COc1c[nH]c2cc(C3CC3)ccc12	1.727
C(=C(\c1ccncc1)C1CC1)/[C@H]1CO1	3.184

### C6H13NO2 (±0.018 eV)

isomer	enthalpy above the lowest of these (eV)
CCN(C(=O)O)C(C)C	0.000
CCO[C@H]1CC[C@@H](O)N1	1.142
OCC[C@H]1NCCCO1	1.329
CC[C@H](O)[C@@H]1CNCO1	1.418
CCO[C@H]1CCNCO1	1.464
OCC[C@H]1CNCOC1	1.575
CO[C@H]1CCN[C@@H]1CO	1.743
OCCN1CCCOC1	1.754
OCCO[C@H]1CCNC1	1.813
CO[C@H]1[C@H](N)[C@H]1CCO	2.562
CN(O)[C@H]1CCCCO1	2.686
CO[C@H]1CC[C@@H](NO)C1	2.889

### C6H7F3O3 (±0.01 eV)

isomer	enthalpy above the lowest of these (eV)
COC(=O)[C@H]1C[C@@H]1OC(F)(F)F	0.000
COC(=O)[C@H]1C[C@H]1OC(F)(F)F	0.091

### C7H14N2OS (±0.009 eV)

isomer	enthalpy above the lowest of these (eV)
CS[C@H]1CCC[C@@H](C(N)=O)N1	0.000
CS[C@H]1CCC[C@H](C(N)=O)N1	0.052

### C12H11F3O2 (±0.03 eV)

isomer	enthalpy above the lowest of these (eV)
O=C1OC[C@H](C(F)(F)F)[C@H]1Cc1ccccc1	0.000
Cc1ccc([C@H]2COC(=O)[C@@H]2C(F)(F)F)cc1	0.109
O=C1OC[C@H](Cc2ccccc2)[C@H]1C(F)(F)F	0.165
C=C[C@H](OC(=O)CC(F)(F)F)c1ccccc1	0.826
C=C[C@H](OC(=O)Cc1ccc(F)cc1)C(F)F	1.307